(GaN)12 clusters by shape (±0.4 kcal/mol), calculated:

shape                         neighbours per atom  length × width × height (Å)  energy above the lowest of the shapes tried (kcal/mol)
hollow cage                   3.0                  5.4 × 5.3 × 5.1              0.0
stack of 2 rings of 12 atoms  3.0                  7.0 × 7.0 × 2.1              173.7
block of 2 × 2 × 6 atoms      3.7                  9.5 × 2.2 × 2.2              192.3
stack of 3 rings of 8 atoms   3.3                  4.8 × 4.8 × 4.0              112.5
stack of 4 rings of 6 atoms   3.5                  5.9 × 4.2 × 3.6              108.5

Lowest (Å):
N 0.386 0.165 3.043
Ga 0.035 -1.568 2.326
Ga 1.975 0.091 1.990
N 1.825 -1.790 1.705
Ga -0.776 1.379 2.316
N -1.511 -2.177 1.557
Ga -2.549 -0.698 0.946
N -2.470 1.044 1.505
N 2.626 1.357 0.839
N -0.380 2.828 1.141
Ga 1.211 2.514 0.292
Ga 1.812 -2.141 -0.091
Ga 2.547 0.697 -0.950
N 2.467 -1.044 -1.508
Ga -1.213 -2.514 -0.297
N 0.378 -2.829 -1.145
N -2.628 -1.357 -0.843
Ga -1.815 2.141 0.088
N -1.826 1.790 -1.709
Ga -1.978 -0.090 -1.993
N 1.509 2.176 -1.562
Ga -0.036 1.566 -2.331
Ga 0.773 -1.379 -2.320
N -0.389 -0.166 -3.048

---

(KCl)16 clusters by shape (±1.7 kJ/mol):

| shape | neighbours per atom | length × width × height (Å) | energy above the lowest of the shapes tried (kJ/mol) |
| --- | --- | --- | --- |
| block of 2 × 2 × 8 atoms | 3.8 | 21.0 × 3.2 × 3.2 | 97 |
| block of 2 × 4 × 4 atoms | 4.0 | 9.3 × 9.3 × 3.2 | 0 |
| stack of 4 rings of 8 atoms | 3.5 | 9.1 × 7.4 × 7.4 | 145 |
| hollow cage | 3.0 | 10.0 × 9.2 × 9.2 | 276 |

Lowest (Å):
atom,x,y,z
K,0.136,0.185,0.197
Cl,0.015,0.051,3.158
K,0.060,0.085,6.185
Cl,0.074,0.146,9.174
Cl,-0.000,3.146,0.050
K,0.011,3.126,3.126
Cl,-0.004,3.133,6.183
K,0.057,3.136,9.230
K,0.039,6.176,0.080
Cl,-0.028,6.182,3.128
K,0.021,6.188,6.184
Cl,0.009,6.164,9.259
Cl,0.052,9.165,0.134
K,0.035,9.230,3.124
Cl,0.006,9.263,6.152
K,0.133,9.125,9.114
Cl,3.054,0.141,0.140
K,3.082,0.095,3.130
Cl,3.128,0.062,6.159
K,2.991,0.199,9.120
K,3.067,3.131,0.080
Cl,3.119,3.141,3.128
K,3.103,3.137,6.183
Cl,3.125,3.161,9.259
Cl,3.106,6.160,0.046
K,3.081,6.195,3.120
Cl,3.128,6.192,6.175
K,3.076,6.191,9.222
K,2.970,9.122,0.181
Cl,3.103,9.269,3.143
K,3.073,9.240,6.174
Cl,3.051,9.181,9.164